**Calculated proton affinities of CSc1ccncc1F (gas phase, 298.15 K, ±2 kJ/mol)**

ion formed: atom, proton affinity (kJ/mol)
CSc1cc[nH+]cc1F: N, 932.9
C[SH+]c1ccncc1F: S, 800.2